**Tautomers (computed, isolated molecules, 298.15 K, from a machine-learned potential, ±0.016 eV)**

| tautomer A | tautomer B | ΔH (A to B) (eV) | ΔG (A to B) (eV) |
| --- | --- | --- | --- |
| OC1=NC(C2CO2)C1F | O=C1NC(C2CO2)C1F | -0.591 | -0.598 |
| OC1=C(F)C(C2CO2)N1 | O=C1NC(C2CO2)C1F | -1.440 | -1.424 |
| OC1=NC(CCl)C1S | O=C1NC(CCl)C1S | -0.658 | -0.677 |
| OC1=C(S)C(CCl)N1 | O=C1NC(CCl)C1S | -1.202 | -1.207 |
| OC1NC(CCl)=C1S | O=C1NC(CCl)C1S | -1.275 | -1.262 |
| OC1NC(CCl)C1=S | O=C1NC(CCl)C1S | -1.150 | -1.175 |
| OCC1NC(O)=C1F | O=C1NC(CO)C1F | -1.386 | -1.389 |
| OCC1N=C(O)C1F | O=C1NC(CO)C1F | -0.616 | -0.628 |
| OC1=NC(O)C1C(F)F | O=C1NC(O)C1C(F)F | -0.720 | -0.696 |
| OC1=C(C(F)F)C(O)N1 | O=C1NC(O)C1C(F)F | -1.243 | -1.213 |
| OB(O)C1CN=C1O | O=C1NCC1B(O)O | -0.800 | -0.797 |
| OB(O)C1=C(O)NC1 | O=C1NCC1B(O)O | -1.073 | -1.070 |
| OC1=NCC1Br | O=C1NCC1Br | -0.637 | -0.652 |
| OC1=C(Br)CN1 | O=C1NCC1Br | -1.306 | -1.310 |
| OC1=NCC1C(F)F | O=C1NCC1C(F)F | -0.705 | -0.717 |
| OC1=C(C(F)F)CN1 | O=C1NCC1C(F)F | -1.293 | -1.289 |
| OC1=C(C2CO2)CN1 | O=C1NCC1C1CO1 | -1.285 | -1.279 |
| OC1=NCC1C1CO1 | O=C1NCC1C1CO1 | -0.719 | -0.722 |
| OC1=NCC1CCl | O=C1NCC1CCl | -0.700 | -0.717 |
| OC1=C(CCl)CN1 | O=C1NCC1CCl | -1.322 | -1.330 |
| OCC1CN=C1O | O=C1NCC1CO | -0.744 | -0.744 |
| OCC1=C(O)NC1 | O=C1NCC1CO | -1.388 | -1.362 |
| OC1NCC1=S | O=C1NCC1S | -1.182 | -1.208 |
| OC1=NCC1S | O=C1NCC1S | -0.669 | -0.692 |
| OC1=C(S)CN1 | O=C1NCC1S | -1.241 | -1.250 |
| OC1NC=C1S | O=C1NCC1S | -1.345 | -1.339 |
| [O-][N+](O)=C1CN=C1O | O=C1NCC1[N+](=O)[O-] | -1.254 | -1.250 |
| O=[N+]([O-])C1CN=C1O | O=C1NCC1[N+](=O)[O-] | -0.665 | -0.674 |
| O=[N+]([O-])C1=C(O)NC1 | O=C1NCC1[N+](=O)[O-] | -0.929 | -0.950 |
| O=C1NCC1=[N+]([O-])O | O=C1NCC1[N+](=O)[O-] | -0.605 | -0.608 |